Isomers (computed, isolated molecules, 298.15 K):

C13H15NO3 (±1.1 kJ/mol):

isomer,enthalpy above the lowest of these (kJ/mol)
CC(=O)NC/C=C/c1cccc(OC(C)=O)c1,3
CC(=O)NC/C=C\c1cccc(OC(C)=O)c1,0

C11H21ClN2O (±1 kJ/mol):

isomer,enthalpy above the lowest of these (kJ/mol)
CC[C@@]1(/C=N\O)C[C@@H](C(C)(C)CCl)CN1,11
CC[C@@]1(/C=N\O)C[C@H](C(C)(C)CCl)CN1,9
CC[C@@]1(/C=N/O)C[C@H](C(C)(C)CCl)CN1,0
CC[C@@]1(/C=N/O)C[C@@H](C(C)(C)CCl)CN1,1

C7H14N2O (±0.8 kJ/mol):

isomer,enthalpy above the lowest of these (kJ/mol)
NC(=O)[C@H]1CC[C@H](N)CC1,0
NC(=O)[C@H]1CC[C@@H](N)CC1,5

C8H12BF3O3 (±1 kJ/mol):

isomer,enthalpy above the lowest of these (kJ/mol)
C=C[C@H](C[C@H](C=C)B(O)O)OC(F)(F)F,0
C=C[C@@H](C[C@H](C=C)B(O)O)OC(F)(F)F,2

C17H30O (±3 kJ/mol):

isomer,enthalpy above the lowest of these (kJ/mol)
CC[C@@H]1C[C@@H](OC2CCCC2)[C@H]2CCC[C@@H]2[C@H]1C,0
CC(C)(C)[C@@]12CCOCC[C@@H]1[C@@H]1CCC[C@@H]1CC2,69
C1CCC(CO[C@@H]2CCCC[C@H]3CCCC[C@@H]32)C1,7

C4H6BN3O3 (±2 kJ/mol):

isomer,enthalpy above the lowest of these (kJ/mol)
COc1cc(B(O)O)nnn1,170
CC(=O)OB(O)c1cn[nH]n1,0

C13H22O4 (±1.1 kJ/mol):

isomer,enthalpy above the lowest of these (kJ/mol)
COCO[C@@H]1CCC[C@@H](C(C)=O)[C@]1(C)C(C)=O,14
COCO[C@@H]1CCC[C@H](C(C)=O)[C@]1(C)C(C)=O,7
COCO[C@@H]1CCC[C@@H](C(C)=O)[C@@]1(C)C(C)=O,9
COCO[C@@H]1CCC[C@H](C(C)=O)[C@@]1(C)C(C)=O,0

C9H12O (±1.9 kJ/mol):

isomer,enthalpy above the lowest of these (kJ/mol)
C(=CCC1CC1)=C[C@@H]1CO1,216
C#CCC1=C[C@@H](COC)C1,213
C1=C([C@@H]2CO2)[C@H]2CC[C@@H]1C2,41
O=C[C@@H]1CCC=C1C1CC1,0